**Acidities (calculated, gas phase, 298.15 K, from a machine-learned potential, ±0.4 kcal/mol)**

C=CCS(C)(=O)=O:

ion formed: atom; deprotonation enthalpy (kcal/mol)
C=C[CH-]S(C)(=O)=O: C; 354.0
C=CCS([CH2-])(=O)=O: C; 365.5

C=CCS(C)=O:

C=C[CH-]S(C)=O: C; 363.3
C=CCS([CH2-])=O: C; 373.0

C=CC[N+](=O)[O-]:

C=C[CH-][N+](=O)[O-]: C; 342.7

C=CCc1ccc(N)cc1:

C=CCc1ccc([NH-])cc1: N; 366.5